Relaxed molecules: calculated positions (bohr); atoms in no particular order

atom,x (bohr),y (bohr),z (bohr)
H1,-2.497,1.632,-4.440
C2,-0.914,4.216,-0.333
O3,-0.994,1.961,3.649
H4,3.703,-1.191,-3.746
O5,-2.859,5.749,3.376
H6,-0.902,-6.420,3.439
H7,1.856,1.119,-0.615
H8,0.370,5.835,-0.368
C9,-0.819,0.865,-3.562
H10,-0.064,-3.341,4.446
C11,2.105,-2.500,-3.813
C12,1.180,-4.266,0.812
H13,2.238,-5.761,4.344
O14,-0.047,-1.234,-4.814
C15,1.648,-3.566,-1.304
H16,2.530,-3.979,-5.172
H17,-3.157,5.351,5.131
C18,0.579,-4.993,3.401
C19,0.230,1.935,-1.535
C20,-1.560,3.778,2.409
H21,-2.624,4.821,-1.309

Bonds of each atom but hydrogen, with their lengths:
C2: H8 2.067, C19 2.821, C20 2.851, H21 2.060
O3: C20 2.271
O5: H17 1.824, C20 2.551
C9: H1 2.043, O14 2.563, C19 2.521
C11: H4 2.067, O14 2.690, C15 2.764, H16 2.053
C12: C15 2.277, C18 2.755
O14: C9 2.563, C11 2.690
C15: C11 2.764, C12 2.277
C18: H6 2.057, H10 2.058, C12 2.755, H13 2.057
C19: C2 2.821, H7 2.039, C9 2.521
C20: C2 2.851, O3 2.271, O5 2.551

Double bonds: O3=C20, C9=C19
Triple bond: C12#C15

SMILES: CC#CCO/C=C/CC(=O)O

Atoms in the order of the SMILES: C18, C12, C15, C11, O14, C9, C19, C2, C20, O3, O5

atom,x (bohr),y (bohr),z (bohr)
H1,-0.558,-2.713,-2.718
C2,1.983,2.519,0.155
H3,-2.495,1.105,-1.130
H4,1.835,-0.780,2.316
H5,-1.216,-4.182,-0.110
C6,0.859,0.434,0.986
C7,-1.719,-0.353,0.102
H8,1.119,3.808,-1.170
Cl9,4.967,3.435,1.106
N10,-1.785,-2.759,-1.253
H11,-2.992,-0.511,1.714

Bonds of each atom but hydrogen, with their lengths:
C2: C6 2.510, H8 2.041, Cl9 3.263
C6: C2 2.510, H4 2.048, C7 2.837
C7: H3 2.061, C6 2.837, N10 2.762, H11 2.060
Cl9: C2 3.263
N10: H1 1.912, H5 1.912, C7 2.762

Double bond: C2=C6

SMILES: NC/C=C/Cl

Atoms in the order of the SMILES: N10, C7, C6, C2, Cl9